Torsional profiles (calculated, isolated molecules, the rest relaxed at each angle, atoms numbered as in the SMILES, hydrogens last, ±0.1 kcal/mol)

**COCC#CC(N)=O**

C1-O2-C3-C4 angle (degrees): relative energy (kcal/mol)
- -150: 1.7
- -120: 2.6
- -90: 0.8
- -60: 0.0
- -30: 2.5
- 0: 4.2
- 30: 2.5
- 60: 0.0
- 90: 0.8
- 120: 2.6
- 150: 1.7
- 180: 0.6

**C#CC(=C)[C@@H]1CO1**

C2-C3-C5-C6 angle (degrees): relative energy (kcal/mol)
- -150: 1.9
- -120: 0.2
- -90: 0.5
- -60: 2.8
- -30: 3.2
- 0: 1.1
- 30: 0.2
- 60: 1.9
- 90: 3.9
- 120: 3.2
- 150: 2.5
- 180: 3.2

**CS[C@@H]1C=CC=CC1=O**

C1-S2-C3-C4 angle (degrees): relative energy (kcal/mol)
- -150: 0.9
- -120: 3.6
- -90: 4.0
- -60: 3.5
- -30: 4.2
- 0: 4.5
- 30: 2.6
- 60: 1.1
- 90: 2.4
- 120: 4.7
- 150: 3.0
- 180: 0.2

**N#CCC1=C[C@@H](c2cccs2)C1**

C5-C6-C7-C8 angle (degrees): relative energy (kcal/mol)
- -150: 0.0
- -120: 0.4
- -90: 1.3
- -60: 1.8
- -30: 1.2
- 0: 0.4
- 30: 0.3
- 60: 0.7
- 90: 1.2
- 120: 1.3
- 150: 1.5
- 180: 0.8

**C=CC(=O)CC**

C2-C3-C5-C6 angle (degrees): relative energy (kcal/mol)
- -150: 0.9
- -120: 1.6
- -90: 1.1
- -60: 1.8
- -30: 4.5
- 0: 6.0
- 30: 4.5
- 60: 1.8
- 90: 1.1
- 120: 1.6
- 150: 0.9
- 180: 0.0

**CC#CCOC=O**

C4-O5-C6-O7 angle (degrees): relative energy (kcal/mol)
- -150: 7.0
- -120: 11.2
- -90: 13.8
- -60: 9.9
- -30: 3.1
- 0: 0.0
- 30: 3.1
- 60: 9.9
- 90: 13.8
- 120: 11.2
- 150: 7.0
- 180: 5.8